Conformers of C=Cc1cnnnc1OCC, calculated (isolated molecules, atoms numbered as in the SMILES, hydrogens last, machine-learned potential, ±0.1 kcal/mol)

| conformer | shape | relative energy (kcal/mol) |
| --- | --- | --- |
| 1 | C1-C2-C3-C4 179°; N7-C8-O9-C10 0°; C8-O9-C10-C11 179° | 0.00 |
| 2 | C1-C2-C3-C4 -180°; N7-C8-O9-C10 -1°; C8-O9-C10-C11 -80° | 0.40 |
| 3 | C1-C2-C3-C4 24°; N7-C8-O9-C10 0°; C8-O9-C10-C11 -179° | 0.51 |
| 4 | C1-C2-C3-C4 25°; N7-C8-O9-C10 2°; C8-O9-C10-C11 80° | 0.83 |